**Isomers, computed (gas phase, 298.15 K)**

**C13H16O2 (±0.2 kcal/mol)**

isomer	enthalpy above the lowest of these (kcal/mol)
CO[C@H]1CCC(=O)[C@H](c2ccccc2)C1	0.0
CO[C@H]1CCC(=O)[C@@H](c2ccccc2)C1	1.1

**C7H14N2O4S (±0.2 kcal/mol)**

isomer	enthalpy above the lowest of these (kcal/mol)
NS(=O)(=O)[C@]12CNCC[C@H]1COCO2	0.0
NS(=O)(=O)[C@]12CNCC[C@@H]1COCO2	0.3

**C12H12O (±0.2 kcal/mol)**

isomer	enthalpy above the lowest of these (kcal/mol)
CC#C/C=C/OCc1ccccc1	0.0
CC#C/C=C\OCc1ccccc1	0.6

**C19H24N2O2S (±0.3 kcal/mol)**

isomer	enthalpy above the lowest of these (kcal/mol)
COc1cc(/C=N/c2ccc[nH]2)cc([C@H](OC)C2CCSCC2)c1	0.0
COc1cc(/C=N\c2ccc[nH]2)cc([C@H](OC)C2CCSCC2)c1	5.5

**C8H14N2O2 (±0.2 kcal/mol)**

isomer	enthalpy above the lowest of these (kcal/mol)
O=C(O)[C@]12CCCN[C@H]1CCN2	0.0
O=C(O)[C@]12CCCN[C@@H]1CCN2	1.2

**C8H13FN2O2 (±0.6 kcal/mol)**

isomer	enthalpy above the lowest of these (kcal/mol)
CC(=O)N[C@]1(C(N)=O)CCC[C@@H]1F	0.0
CC(=O)N[C@]1(F)CCCN1C(C)=O	1.7
O=C(N[C@H]1N[C@H](F)CCO1)C1CC1	42.8
CC(C)n1cnc(O)c1OCCF	47.0

**C8H10N2O3 (±0.6 kcal/mol)**

isomer	enthalpy above the lowest of these (kcal/mol)
O=C(O)[C@](O)(c1ncc[nH]1)C1CC1	0.0
COC(=O)c1nnc(C)cc1OC	31.6
CC[C@H](Oc1cccnc1)[N+](=O)[O-]	69.6

**C15H14ClFN4OS (±0.3 kcal/mol)**

isomer	enthalpy above the lowest of these (kcal/mol)
ONc1ccc2[nH]c(C#C[C@H]3C[C@]4(F)[C@H](Cl)CN[C@@H]4S3)nc2c1	0.0
ONc1ccc2[nH]c(C#C[C@H]3C[C@@]4(F)[C@@H](Cl)CN[C@H]4S3)nc2c1	1.2
ONc1ccc2[nH]c(C#C[C@H]3C[C@]4(F)[C@@H](Cl)CN[C@@H]4S3)nc2c1	2.2
ONc1ccc2[nH]c(C#C[C@H]3C[C@@]4(F)[C@H](Cl)CN[C@@H]4S3)nc2c1	11.2